# Computed acidities of N#CC(F)(F)c1ccnc(CCO)c1 (gas phase, 298.15 K, ±2 kJ/mol)

ion formed: atom | deprotonation enthalpy (kJ/mol)
- N#CC(F)(F)c1ccnc(CC[O-])c1: O | 1518